Computed reaction thermochemistry (isolated molecules, 298.15 K, machine-learned potential, ±0.04 eV):

reaction	type	heat of reaction (eV)
C=Cc1cccc(NC(=O)CBr)c1 + hydrogen chloride (Cl) = C=Cc1cccc(NC(=O)CCl)c1 + hydrogen bromide (Br)	exchange of bromine for chlorine	0.084
C=Cc1cccc(NC(=O)CC#N)c1 + hydrogen chloride (Cl) = N#CCC(=O)Nc1cccc(CCCl)c1	addition of hydrogen chloride to the C=C bond	-0.555
C=Cc1cccc(NC(=O)CC(=O)O)c1 + hydrogen chloride (Cl) = O=C(O)CC(=O)Nc1cccc(CCCl)c1	addition of hydrogen chloride to the C=C bond	-0.553
C=Cc1cccc(NC(=O)CC(=O)OC)c1 + methane (C) = C=Cc1cccc(NC(C)=O)c1 + methyl acetate (COC(C)=O)	exchange of groups with methane	0.135
C=Cc1cccc(NC(=O)CC(C)C)c1 + methane (C) = C=Cc1cccc(NC(C)=O)c1 + isobutane (CC(C)C)	exchange of groups with methane	0.138
C=Cc1cccc(NC(=O)CC(F)(F)F)c1 + water (O) = CC(O)c1cccc(NC(=O)CC(F)(F)F)c1	addition of water to the C=C bond	-0.429
C=Cc1cccc(NC(=O)CC)c1 + water (O) = CCC(=O)Nc1cccc(C(C)O)c1	addition of water to the C=C bond	-0.431
C=Cc1cccc(NC(=O)CCC)c1 + hydrogen bromide (Br) = CCCC(=O)Nc1cccc(C(C)Br)c1	addition of hydrogen bromide to the C=C bond	-0.706
C=Cc1cccc(NC(=O)CCN)c1 + chlorine (ClCl) = C=Cc1cccc(NC(=O)CC(N)Cl)c1 + hydrogen chloride (Cl)	chlorination of a saturated carbon	-1.448
C=Cc1cccc(NC(=O)CCO)c1 + chlorine (ClCl) = C=Cc1cccc(NC(=O)CCO)c1Cl + hydrogen chloride (Cl)	chlorination of the aromatic ring	-1.262
C=Cc1cccc(NC(=O)CCl)c1 + methane (C) = ethylene (C=C) + Cc1cccc(NC(=O)CCl)c1	exchange of groups with methane	0.303
C=Cc1cccc(NC(=O)CN(C)C)c1 + chlorine (ClCl) = C=Cc1cc(NC(=O)CN(C)C)ccc1Cl + hydrogen chloride (Cl)	chlorination of the aromatic ring	-1.237